## Bonds broken and formed (computed, isolated molecules, 298.15 K, bond dissociation enthalpies in kJ/mol, from a machine-learned potential, ±1.9 kJ/mol)

CP(C)CS(C)=O + ammonia, N -> CS(=O)CN + CPC
Broken: C-P in CP(C)CS(C)=O 308.7, N-H in ammonia, N 448.6
Formed: C-N in CS(=O)CN 366.3, P-H in CPC 335.3
ΔH = 757.3 - 701.6 = 55.7 kJ/mol